Calculated tautomers (gas phase, 298.15 K, machine-learned potential, ±1.9 kJ/mol):

tautomer A	tautomer B	ΔH (A to B) (kJ/mol)	ΔG (A to B) (kJ/mol)
N=c1cccc(-c2ccccc2)[nH]1	Nc1cccc(-c2ccccc2)n1	-59	-58
N=c1cccc(Br)[nH]1	Nc1cccc(Br)n1	-69	-68
N=c1cccc(C(=O)O)[nH]1	Nc1cccc(C(=O)O)n1	-62	-61
NC1=CC=CC(=C2CC2)N1	Nc1cccc(C2CC2)n1	-154	-148
N=c1cccc(C2CC2)[nH]1	Nc1cccc(C2CC2)n1	-67	-67
N=C1CC=CC(=C2CC2)N1	Nc1cccc(C2CC2)n1	-144	-139
NC1=NC(=C2CC2)C=CC1	Nc1cccc(C2CC2)n1	-137	-133
N=c1cccc(CO)[nH]1	Nc1cccc(CO)n1	-63	-63
N=c1cccc(Cl)[nH]1	Nc1cccc(Cl)n1	-69	-69
N=c1cccc(F)[nH]1	Nc1cccc(F)n1	-80	-80
N=c1cccc(N)[nH]1	Nc1cccc(N)n1	-74	-72